Reaction enthalpies from bond strengths (calculated, gas phase, 298.15 K, bond dissociation enthalpies in kcal/mol, from a machine-learned potential, ±0.5 kcal/mol):

CC(=O)C1CSCSC1 + ClCl (chlorine) → Cl (hydrogen chloride) + CC(=O)C1(Cl)CSCSC1; broken H-C in CC(=O)C1CSCSC1 86.6, Cl-Cl in ClCl (chlorine) 57.8; formed H-Cl in Cl (hydrogen chloride) 103.0, C-Cl in CC(=O)C1(Cl)CSCSC1 70.0; ΔH 144.4 - 173.0 = -28.6 kcal/mol